Distorted molecules, calculated positions (Å) and forces (eV/Å, ±0.009). Atoms in the order of the SMILES, hydrogens last

# O=C/C=C/[C@H](C=O)c1ccc(Cl)cc1

Energy above the relaxed shape: 9.795 eV

{"atoms": ["O", "C", "C", "C", "C", "C", "O", "C", "C", "C", "C", "Cl", "C", "C", "H", "H", "H", "H", "H", "H", "H", "H", "H"],
 "positions": [[3.079, -2.977, 1.074], [2.959, -1.818, 1.077], [1.81, -1.075, 0.431], [1.865, 0.156, 0.492], [0.835, 0.944, -0.179], [0.526, 2.353, 0.846], [1.16, 2.59, 1.953], [-0.535, 0.418, -0.506], [-0.823, 0.423, -1.906], [-2.128, -0.313, -1.935], [-2.727, -0.737, -0.895], [-4.46, -1.516, -1.51], [-2.54, -0.64, 0.456], [-1.337, 0.193, 0.538], [3.716, -1.087, 1.487], [1.004, -1.449, 0.06], [2.787, 0.881, 1.155], [1.227, 1.902, -1.034], [-0.367, 3.016, 0.835], [-0.232, 0.683, -2.478], [-2.485, -0.447, -3.002], [-3.125, -1.026, 0.918], [-1.125, 0.11, 1.577]],
 "forces": [[0.628, -3.423, 0.284], [-1.02, 3.499, -0.676], [5.434, -4.546, 3.211], [2.756, 9.722, 1.39], [-0.131, 7.813, 0.452], [2.017, -0.797, 5.399], [-1.67, -1.316, -4.795], [3.966, 2.72, -3.013], [-13.746, -7.613, 14.564], [5.388, 3.735, -8.768], [-6.554, -3.301, 1.891], [1.879, 0.565, 1.12], [13.776, 9.86, -13.297], [-4.154, -4.354, 3.519], [-0.287, -0.541, -0.018], [-4.372, -3.267, -2.464], [-2.868, -2.489, -2.261], [-0.611, -3.525, 1.634], [0.132, -0.574, -1.43], [9.638, 4.309, -10.498], [-0.135, -0.14, 1.751], [-11.731, -7.542, 11.357], [1.664, 1.205, 0.649]]}

# O=C(O)/N=C/C=C\Cl

Energy above the relaxed shape: 3.965 eV

{"atoms": ["O", "C", "O", "N", "C", "C", "C", "Cl", "H", "H", "H", "H"],
 "positions": [[-2.358, 0.987, 0.146], [-2.12, -0.088, -0.123], [-3.143, -1.018, -0.459], [-0.852, -0.662, -0.041], [0.267, -0.027, 0.09], [1.615, -0.284, -0.027], [2.519, 0.453, 0.232], [2.356, 2.098, 0.593], [-3.789, -0.596, -0.303], [0.05, 0.962, 0.315], [1.667, -1.404, -0.192], [3.65, -0.064, 0.346]],
 "forces": [[-1.906, 6.57, 1.249], [0.9, -5.991, -0.411], [16.188, -7.698, -2.742], [2.106, -4.175, -1.63], [-5.658, 2.847, -0.033], [-7.975, -11.597, -2.384], [12.185, 4.568, 2.751], [0.322, 0.646, 0.17], [-14.366, 8.916, 3.092], [0.043, 2.616, 0.425], [1.167, 1.25, 0.015], [-3.005, 2.047, -0.5]]}

# COc1ccc(/C=C/C=C/P(C)C)cc1

Energy above the relaxed shape: 0.550 eV

{"atoms": ["C", "O", "C", "C", "C", "C", "C", "C", "C", "C", "P", "C", "C", "C", "C", "H", "H", "H", "H", "H", "H", "H", "H", "H", "H", "H", "H", "H", "H", "H", "H", "H"],
 "positions": [[-2.111, -5.367, 3.405], [-1.688, -5.038, 2.086], [-1.241, -3.745, 1.803], [-0.848, -3.483, 0.551], [-0.392, -2.199, 0.202], [-0.356, -1.193, 1.165], [0.068, 0.194, 0.87], [0.338, 0.64, -0.346], [0.765, 2.1, -0.523], [1.013, 2.625, -1.73], [1.535, 4.347, -1.909], [2.883, 4.106, -3.118], [0.233, 4.885, -3.081], [-0.738, -1.492, 2.51], [-1.15, -2.755, 2.823], [-2.964, -4.69, 3.679], [-2.428, -6.399, 3.331], [-1.3, -5.228, 4.083], [-0.895, -4.269, -0.211], [-0.111, -1.972, -0.819], [0.225, 0.839, 1.743], [0.221, 0.079, -1.239], [0.911, 2.64, 0.354], [0.828, 2.018, -2.623], [2.556, 3.507, -3.983], [3.168, 5.06, -3.478], [3.76, 3.64, -2.688], [-0.743, 4.994, -2.516], [0.103, 4.286, -3.93], [0.461, 5.899, -3.404], [-0.699, -0.727, 3.281], [-1.486, -3.0, 3.814]],
 "forces": [[-1.038, 1.276, -1.033], [0.387, 0.685, -0.721], [-0.758, -0.981, 3.46], [0.728, 0.406, -2.789], [-0.419, -0.182, 0.589], [0.029, 0.686, 0.951], [-0.067, -1.287, 0.888], [0.666, 3.489, -0.142], [-0.517, -3.211, -1.443], [-0.196, 0.079, 0.041], [-0.138, -0.295, 0.004], [-0.323, -0.91, -0.348], [-1.011, 1.583, 1.882], [0.491, 0.405, -1.191], [-0.654, -1.196, -0.448], [0.613, -0.77, 0.033], [-0.041, -0.027, 0.237], [0.526, -0.086, 0.73], [0.001, 0.325, 0.396], [0.034, -0.177, 0.079], [-0.167, -0.142, -0.389], [-0.094, -0.505, -0.535], [0.209, 0.97, 1.379], [0.149, 0.131, 0.175], [0.069, 0.12, 0.297], [0.369, 1.052, -0.421], [0.057, -0.113, 0.234], [1.014, -0.353, -0.632], [-0.159, -1.06, -1.125], [0.137, 0.102, -0.122], [0.025, -0.056, -0.224], [0.081, 0.041, 0.185]]}

# NC(=O)/C=C/OCC=O

Energy above the relaxed shape: 0.965 eV

{"atoms": ["N", "C", "O", "C", "C", "O", "C", "C", "O", "H", "H", "H", "H", "H", "H", "H"],
 "positions": [[-1.013, -1.484, 2.259], [-1.045, -0.234, 1.788], [-1.599, 0.623, 2.467], [-0.497, -0.025, 0.572], [-0.482, 1.268, 0.094], [0.046, 1.594, -1.145], [0.53, 0.587, -1.984], [1.836, 0.061, -1.506], [2.282, -1.047, -1.838], [-1.392, -1.696, 3.245], [-0.542, -2.242, 1.792], [-0.136, -0.94, -0.132], [-0.885, 2.071, 0.636], [0.726, 1.09, -2.917], [-0.124, -0.252, -2.137], [2.43, 0.641, -0.816]],
 "forces": [[-0.528, -2.57, 2.676], [-2.444, -0.536, 4.599], [-0.025, 0.821, 0.058], [2.638, 0.652, -6.837], [1.397, -3.234, -1.951], [-1.179, 0.788, 1.591], [0.513, 0.161, 0.156], [1.456, -2.935, -0.272], [-1.018, 1.873, 0.274], [0.885, 0.812, -2.532], [-0.035, 0.225, 0.007], [-0.798, 2.365, 2.002], [-0.249, 0.976, 0.468], [-0.099, 0.055, -0.471], [-0.61, -0.203, -0.09], [0.097, 0.749, 0.323]]}

# CC(C)c1cccc(CC#N)c1

Energy above the relaxed shape: 0.155 eV

{"atoms": ["C", "C", "C", "C", "C", "C", "C", "C", "C", "C", "N", "C", "H", "H", "H", "H", "H", "H", "H", "H", "H", "H", "H", "H", "H"],
 "positions": [[-0.315, -0.76, -2.769], [0.385, -1.098, -1.455], [0.324, -2.6, -1.18], [-0.19, -0.31, -0.301], [-1.531, -0.435, 0.06], [-2.047, 0.29, 1.127], [-1.229, 1.149, 1.85], [0.113, 1.285, 1.504], [0.976, 2.219, 2.327], [2.313, 2.426, 1.775], [3.369, 2.576, 1.329], [0.62, 0.556, 0.434], [-0.254, 0.306, -2.985], [0.143, -1.306, -3.595], [-1.37, -1.037, -2.731], [1.435, -0.813, -1.548], [-0.711, -2.933, -1.089], [0.786, -3.157, -1.994], [0.84, -2.851, -0.253], [-2.181, -1.098, -0.496], [-3.089, 0.188, 1.397], [-1.601, 1.67, 2.613], [0.493, 3.193, 2.415], [1.09, 1.83, 3.34], [1.663, 0.664, 0.158]],
 "forces": [[-0.006, 0.001, -0.011], [-0.005, 0.003, 0.017], [-0.018, -0.008, 0.006], [-0.013, -0.01, -0.004], [-0.02, -0.002, 0.0], [0.067, -0.014, -0.044], [1.375, -1.942, -2.847], [0.014, -0.064, -0.081], [-0.016, 0.017, -0.004], [0.045, 0.009, -0.019], [-0.047, -0.007, 0.023], [0.034, 0.008, -0.009], [-0.003, -0.006, 0.003], [-0.001, 0.004, -0.002], [0.011, 0.003, 0.005], [0.014, 0.004, -0.002], [0.015, 0.0, -0.002], [0.0, 0.002, -0.005], [-0.001, 0.0, -0.004], [0.003, -0.011, -0.006], [0.001, 0.001, 0.001], [-1.458, 2.022, 2.969], [0.013, -0.005, 0.001], [0.006, -0.003, 0.01], [-0.009, -0.003, 0.003]]}

# C#CCCC(=O)/C=C(/O)OC(F)(F)F

Energy above the relaxed shape: 7.559 eV

{"atoms": ["C", "C", "C", "C", "C", "O", "C", "C", "O", "O", "C", "F", "F", "F", "H", "H", "H", "H", "H", "H", "H"],
 "positions": [[1.559, 3.405, -2.092], [1.108, 2.151, -2.23], [0.492, 0.79, -2.411], [0.054, 0.358, -0.876], [-0.659, -1.116, -1.146], [-0.623, -1.732, -2.206], [-0.976, -1.784, -0.03], [-1.218, -1.575, 1.475], [-1.62, -2.189, 2.312], [-0.917, -0.229, 1.8], [0.254, -0.24, 2.466], [0.752, 1.162, 2.522], [0.049, -0.412, 3.779], [1.446, -0.85, 2.344], [2.042, 4.218, -1.951], [-0.575, 0.849, -3.224], [1.153, 0.016, -2.819], [1.025, 0.32, -0.382], [-0.711, 1.12, -0.446], [-1.577, -2.71, -0.122], [-1.483, -1.548, 3.067]],
 "forces": [[-5.903, -13.552, -1.768], [2.621, 7.013, 0.013], [-3.185, 1.494, 0.277], [-1.951, -0.201, -3.969], [3.673, 3.34, -1.276], [-0.358, 1.153, -0.199], [-4.991, -5.061, 9.696], [7.044, 10.62, -21.052], [-5.585, -8.388, 13.687], [2.677, -0.69, 0.454], [3.898, 6.931, 3.808], [-1.754, -2.444, -1.234], [-1.561, -1.155, 0.653], [-1.909, -1.202, -2.463], [2.878, 5.071, 0.897], [3.343, -0.129, 2.61], [-0.117, 0.491, 0.078], [-0.479, -0.27, 0.596], [1.616, -1.354, -0.618], [1.0, -0.036, -0.913], [-0.957, -1.631, 0.723]]}